Proton affinities, calculated (gas phase, 298.15 K, from a machine-learned potential, ±0.5 kcal/mol)

CC(CCCC1NCCC1CCO)Oc1csnn1:

ion formed: atom | proton affinity (kcal/mol)
CC(CCCC1[NH2+]CCC1CCO)Oc1csnn1: N | 243.8
CC(CCCC1NCCC1CCO)Oc1cs[nH+]n1: N | 218.6
CC(CCCC1NCCC1CCO)[OH+]c1csnn1: O | 198.5

CN(C)N1CCN(S(C)(=O)=O)CC1:

CN(C)[NH+]1CCN(S(C)(=O)=O)CC1: N | 225.7
CN(C)N1CCN(S(C)(=O)=[OH+])CC1: O | 198.2

O=COCCc1ccco1:

[OH+]=COCCc1ccco1: O | 198.2
O=C[OH+]CCc1ccco1: O | 182.1

COC(CCl)OC:

COC(CCl)[OH+]C: O | 195.9

Cc1cc(CO)nc(-c2ccccc2)n1:

Cc1cc(CO)[nH+]c(-c2ccccc2)n1: N | 228.6
Cc1cc(CO)nc(-c2ccccc2)[nH+]1: N | 226.7

CC(=O)C(N)C(=O)NCO:

CC(=O)C([NH3+])C(=O)NCO: N | 216.5
CC(=O)C(N)C(=[OH+])NCO: O | 213.0